**Calculated molecules in contact (gas phase, best geometry found, against the relaxed molecules far apart, from a machine-learned potential, ±0.1 kcal/mol)**

pair: energy gained on contact (kcal/mol); closest contact
CP(C)C(Cl)Cl with Clc1ccccc1 (chlorobenzene): 6.1; H···C 2.66 Å

25
CP(C)C(Cl)Cl and Clc1ccccc1, energy gained on contact 6.1 kcal/mol
C 0.0206 0.2353 -3.5869
P -0.5720 0.2990 -1.8573
C -0.0958 2.0115 -1.4140
C 0.7972 -0.6232 -1.0079
Cl 0.6581 -2.3476 -1.4231
Cl 2.4569 -0.0596 -1.3367
H -0.0585 -0.7827 -3.9632
H 1.0499 0.5796 -3.6794
H -0.6272 0.8727 -4.1878
H -0.1954 2.1609 -0.3391
H 0.9228 2.2487 -1.7177
H -0.7875 2.6903 -1.9126
H 0.6679 -0.5537 0.0675
Cl -0.0727 2.4567 2.5708
C -0.2344 0.7440 2.3650
C -1.4027 0.2327 1.8142
C -1.5233 -1.1431 1.6463
C -0.4892 -1.9914 2.0258
C 0.6762 -1.4617 2.5710
C 0.8121 -0.0881 2.7432
H -2.1973 0.9015 1.5186
H -2.4232 -1.5461 1.2051
H -0.5840 -3.0575 1.8822
H 1.4882 -2.1150 2.8566
H 1.7131 0.3368 3.1595